**Calculated tautomers (isolated molecules, 298.15 K, ±1.9 kJ/mol)**

{"tautomer_a": "COC(=O)CNC(=O)CS", "tautomer_b": "COC(=O)CN=C(O)CS", "delta_h_a_to_b_kj_per_mol": 60, "delta_g_a_to_b_kj_per_mol": 65}
{"tautomer_a": "COC(=O)CNC(=O)CS", "tautomer_b": "COC(O)=CNC(O)=CS", "delta_h_a_to_b_kj_per_mol": 186, "delta_g_a_to_b_kj_per_mol": 189}
{"tautomer_a": "COC(=O)CNC(=O)CS", "tautomer_b": "COC(=O)CNC(O)C=S", "delta_h_a_to_b_kj_per_mol": 126, "delta_g_a_to_b_kj_per_mol": 129}
{"tautomer_a": "COC(=O)CNC(=O)CS", "tautomer_b": "COC(O)=CNC(O)C=S", "delta_h_a_to_b_kj_per_mol": 231, "delta_g_a_to_b_kj_per_mol": 234}
{"tautomer_a": "COC(=O)CNC(=O)CS(C)(=O)=O", "tautomer_b": "COC(=O)CNC(O)=CS(C)(=O)=O", "delta_h_a_to_b_kj_per_mol": 68, "delta_g_a_to_b_kj_per_mol": 67}
{"tautomer_a": "COC(=O)CNC(=O)CS(C)(=O)=O", "tautomer_b": "COC(O)=CNC(O)=CS(C)(=O)=O", "delta_h_a_to_b_kj_per_mol": 170, "delta_g_a_to_b_kj_per_mol": 169}
{"tautomer_a": "COC(=O)CNC(=O)CS(C)(=O)=O", "tautomer_b": "COC(O)=CN=C(O)CS(C)(=O)=O", "delta_h_a_to_b_kj_per_mol": 139, "delta_g_a_to_b_kj_per_mol": 140}
{"tautomer_a": "COC(=O)CNC(=O)CS(C)(=O)=O", "tautomer_b": "COC(=O)CN=C(O)CS(C)(=O)=O", "delta_h_a_to_b_kj_per_mol": 67, "delta_g_a_to_b_kj_per_mol": 68}
{"tautomer_a": "COCC(=O)NCC#N", "tautomer_b": "COC=C(O)NCC#N", "delta_h_a_to_b_kj_per_mol": 103, "delta_g_a_to_b_kj_per_mol": 104}
{"tautomer_a": "COCC(=O)NCC#N", "tautomer_b": "COCC(O)=NCC#N", "delta_h_a_to_b_kj_per_mol": 54, "delta_g_a_to_b_kj_per_mol": 57}
{"tautomer_a": "COCC(=O)NCC(C)(C)C", "tautomer_b": "COCC(O)=NCC(C)(C)C", "delta_h_a_to_b_kj_per_mol": 62, "delta_g_a_to_b_kj_per_mol": 64}
{"tautomer_a": "COCC(=O)NCC(C)(C)C", "tautomer_b": "COC=C(O)NCC(C)(C)C", "delta_h_a_to_b_kj_per_mol": 111, "delta_g_a_to_b_kj_per_mol": 112}
{"tautomer_a": "COCC(=O)NCC(C)=O", "tautomer_b": "C=C(O)CN=C(O)COC", "delta_h_a_to_b_kj_per_mol": 108, "delta_g_a_to_b_kj_per_mol": 115}
{"tautomer_a": "COCC(=O)NCC(C)=O", "tautomer_b": "COCC(O)=NCC(C)=O", "delta_h_a_to_b_kj_per_mol": 67, "delta_g_a_to_b_kj_per_mol": 71}
{"tautomer_a": "COCC(=O)NCC(C)=O", "tautomer_b": "COC=C(O)NCC(C)=O", "delta_h_a_to_b_kj_per_mol": 108, "delta_g_a_to_b_kj_per_mol": 111}
{"tautomer_a": "COCC(=O)NCC(C)=O", "tautomer_b": "C=C(O)CNC(O)=COC", "delta_h_a_to_b_kj_per_mol": 154, "delta_g_a_to_b_kj_per_mol": 161}
{"tautomer_a": "COCC(=O)NCC=O", "tautomer_b": "COCC(=O)NC=CO", "delta_h_a_to_b_kj_per_mol": 14, "delta_g_a_to_b_kj_per_mol": 18}
{"tautomer_a": "COCC(=O)NCC=O", "tautomer_b": "COC=C(O)NC=CO", "delta_h_a_to_b_kj_per_mol": 133, "delta_g_a_to_b_kj_per_mol": 136}
{"tautomer_a": "COCC(=O)NCC=O", "tautomer_b": "COC=C(O)NCC=O", "delta_h_a_to_b_kj_per_mol": 111, "delta_g_a_to_b_kj_per_mol": 113}
{"tautomer_a": "COCC(=O)NCC=O", "tautomer_b": "COCC(O)=NCC=O", "delta_h_a_to_b_kj_per_mol": 61, "delta_g_a_to_b_kj_per_mol": 66}